Tautomers, computed (isolated molecules, 298.15 K, machine-learned potential, ±0.9 kcal/mol):

tautomer A: tautomer B; ΔH (A to B) (kcal/mol); ΔG (A to B) (kcal/mol); B at equilibrium (%)
CC(C)(C)c1ccc(O)c2oc(C=C(O)c3cccnc3)nc12: CC(C)(C)c1ccc(O)c2oc(CC(=O)c3cccnc3)nc12; 2.2; 1.9; 4
CC(C)(C)c1ccc(O)c2c1NC(=CC(=O)c1cccnc1)O2: CC(C)(C)c1ccc(O)c2oc(CC(=O)c3cccnc3)nc12; -1.8; -2.0; 97
CC(C)(C)c1cccc(NC=c2ccc3c(c2)N=NN=3)c1: CC(C)(C)c1cccc(N=Cc2ccc3n[nH]nc3c2)c1; -23.4; -23.1; >99
CC(C)(C)c1cccc(N=Cc2ccc3nn[nH]c3c2)c1: CC(C)(C)c1cccc(N=Cc2ccc3n[nH]nc3c2)c1; -0.3; -0.1; 53
CC(C)(C)c1cccc(N=Cc2ccc3[nH]nnc3c2)c1: CC(C)(C)c1cccc(N=Cc2ccc3n[nH]nc3c2)c1; 0.2; 0.3; 37
CC(C)(C)c1cccc([Si](C)(C)C)c1Nc1cnc[nH]1: CC(C)(C)c1cccc([Si](C)(C)C)c1Nc1c[nH]cn1; -3.1; -2.9; >99
CC(C)(C)c1cccc2nnc(CN=O)nc12: CC(C)(C)c1cccc2nnc(C=NO)nc12; -15.3; -15.1; >99
CC(C)(C)c1cccc2c1=NC(=C=NO)NN=2: CC(C)(C)c1cccc2nnc(C=NO)nc12; -44.4; -43.6; >99
CC(C)(C)c1cccc2c1NC(=C=NO)N=N2: CC(C)(C)c1cccc2nnc(C=NO)nc12; -39.6; -38.9; >99